Computed effects of one substituent (gas phase, 298.15 K, from a machine-learned potential, ±0.02 eV)

Bond dissociation enthalpy:

| substituent | molecule | product | bond dissociation enthalpy (eV) |
| --- | --- | --- | --- |
| amino | NCOC(=O)c1cccc(CN)c1 | NCOC(=O)c1cc[c]c(CN)c1 + [H] | 4.881 |
| tert-butyl | CC(C)(C)COC(=O)c1cccc(CN)c1 | CC(C)(C)COC(=O)c1cc[c]c(CN)c1 + [H] | 4.890 |
| nitro | NCc1cccc(C(=O)OC[N+](=O)[O-])c1 | NCc1[c]ccc(C(=O)OC[N+](=O)[O-])c1 + [H] | 4.893 |
| cyano | N#CCOC(=O)c1cccc(CN)c1 | N#CCOC(=O)c1cc[c]c(CN)c1 + [H] | 4.907 |
| methylthio | CSCOC(=O)c1cccc(CN)c1 | CSCOC(=O)c1cc[c]c(CN)c1 + [H] | 4.916 |

| substituent | molecule | product | bond dissociation enthalpy (eV) |
| --- | --- | --- | --- |
| amino | NCC#CC1CO1 | N[CH]C#CC1CO1 + [H] | 3.508 |
| carbamoyl | NC(=O)CC#CC1CO1 | NC(=O)[CH]C#CC1CO1 + [H] | 3.733 |
| 2-hydroxyethyl | OCCCC#CC1CO1 | OCC[CH]C#CC1CO1 + [H] | 3.831 |
| chloromethyl | ClCCC#CC1CO1 | ClC[CH]C#CC1CO1 + [H] | 3.854 |
| fluoromethyl | FCCC#CC1CO1 | FC[CH]C#CC1CO1 + [H] | 3.888 |

Proton affinity:

| substituent | molecule | product | proton affinity (eV) |
| --- | --- | --- | --- |
| fluoro | N#CC(N)(F)CCc1ccccc1 | N#CC([NH3+])(F)CCc1ccccc1 | 8.852 |
| H | N#CC(N)CCc1ccccc1 | N#CC([NH3+])CCc1ccccc1 | 9.227 |
| 4-pyridyl | N#CC(N)(CCc1ccccc1)c1ccncc1 | N#CC([NH3+])(CCc1ccccc1)c1ccncc1 | 9.244 |
| acetyl | CC(=O)C(N)(C#N)CCc1ccccc1 | CC(=O)C([NH3+])(C#N)CCc1ccccc1 | 9.456 |
| allyl | C=CCC(N)(C#N)CCc1ccccc1 | C=CCC([NH3+])(C#N)CCc1ccccc1 | 9.534 |